Bond dissociation enthalpies, calculated (isolated molecules, 298.15 K, some bonds left out, from a machine-learned potential, ±2 kJ/mol):

CSc1ccc(C(F)(F)F)nn1:

bond,radicals formed,bond dissociation enthalpy (kJ/mol)
C-S,[CH3] + FC(F)(F)c1ccc([S])nn1,320.3
C-S,C[S] + FC(F)(F)c1cc[c]nn1,364.2
C-H,[CH2]Sc1ccc(C(F)(F)F)nn1 + [H],399.8
C-C,CSc1cc[c]nn1 + F[C](F)F,436.1
C-H,CSc1[c]cc(C(F)(F)F)nn1 + [H],469.3
C-H,CSc1c[c]c(C(F)(F)F)nn1 + [H],472.3
C-F,CSc1ccc([C](F)F)nn1 + [F],495.2

OCCC1COCCC(Br)C1:

bond,radicals formed,bond dissociation enthalpy (kJ/mol)
C-Br,OCCC1C[CH]CCOC1 + [Br],287.8
C-C,[CH2]CO + BrC1C[CH]COCC1,357.7
C-C,[CH2]O + [CH2]C1COCCC(Br)C1,363.3
C-H,O[CH]CC1COCCC(Br)C1 + [H],386.6
C-H,OCC[C]1COCCC(Br)C1 + [H],389.4
C-O,[OH] + [CH2]CC1COCCC(Br)C1,392.5
C-H,OCCC1[CH]OCCC(Br)C1 + [H],393.3
C-H,OCCC1[CH]C(Br)CCOC1 + [H],397.5
C-H,OCCC1CO[CH]CC(Br)C1 + [H],398.0
C-H,OCCC1COC[CH]C(Br)C1 + [H],400.6
C-H,OCCC1COCC[C](Br)C1 + [H],401.9
C-H,OC[CH]C1COCCC(Br)C1 + [H],413.3
O-H,[O]CCC1COCCC(Br)C1 + [H],438.3

CC(C)(C)c1cccc2cc(C=O)[nH]c12:

bond,radicals formed,bond dissociation enthalpy (kJ/mol)
C-C,[CH3] + C[C](C)c1cccc2cc(C=O)[nH]c12,314.2
C-H,CC(C)(C)c1cccc2cc([C]=O)[nH]c12 + [H],387.4
N-H,CC(C)(C)c1cccc2c1[N]C(C=O)=C2 + [H],392.7
C-C,C[C](C)C + O=Cc1cc2ccc[c]c2[nH]1,415.4
C-H,[CH2]C(C)(C)c1cccc2cc(C=O)[nH]c12 + [H],420.3
C-C,CC(C)(C)c1cccc2c[c][nH]c12 + [CH]=O,457.6
C-H,CC(C)(C)c1[c]ccc2cc(C=O)[nH]c12 + [H],465.4
C-H,CC(C)(C)c1c[c]cc2cc(C=O)[nH]c12 + [H],472.9
C-H,CC(C)(C)c1cc[c]c2cc(C=O)[nH]c12 + [H],475.4
C-H,CC(C)(C)c1cccc2[c]c(C=O)[nH]c12 + [H],502.7

C#CC(=O)CC=O:

bond,radicals formed,bond dissociation enthalpy (kJ/mol)
C-C,C#C[C]=O + [CH2]C=O,309.7
C-C,C#CC([CH2])=O + [CH]=O,312.6
C-H,C#CC(=O)[CH]C=O + [H],373.7
C-H,C#CC(=O)C[C]=O + [H],374.8
C-C,[C]#C + O=[C]CC=O,479.1
C-H,[C]#CC(=O)CC=O + [H],555.4

C#CC1CSCS1:

bond,radicals formed,bond dissociation enthalpy (kJ/mol)
C-H,C#C[C]1CSCS1 + [H],339.4
C-H,C#CC1CS[CH]S1 + [H],363.9
C-H,C#CC1[CH]SCS1 + [H],385.3
C-C,[C]#C + [CH]1CSCS1,477.9
C-H,[C]#CC1CSCS1 + [H],557.1

NC(O)C(=O)OC[N+](=O)[O-]:

bond,radicals formed,bond dissociation enthalpy (kJ/mol)
C-N,[CH2]OC(=O)C(N)O + O=[N+][O-],242.5
C-N,[NH2] + O=C([CH]O)OC[N+](=O)[O-],312.0
C-H,N[C](O)C(=O)OC[N+](=O)[O-] + [H],316.4
C-O,N[CH]C(=O)OC[N+](=O)[O-] + [OH],323.5
C-C,N[CH]O + O=[C]OC[N+](=O)[O-],379.0
C-O,NC(O)[C]=O + [O]C[N+](=O)[O-],415.3
C-H,NC(O)C(=O)O[CH][N+](=O)[O-] + [H],421.5
N-H,[NH]C(O)C(=O)OC[N+](=O)[O-] + [H],431.0
O-H,NC([O])C(=O)OC[N+](=O)[O-] + [H],457.0